Geometry and vibrations of C=C(C)BCCOC, C6H13BO, calculated (gas phase, Å, at the energy minimum):

Vibrational wavenumbers, cm⁻¹: 16, 46, 95, 131, 164, 179, 227, 262, 303, 394, 411, 432, 527, 626, 701, 798, 870, 915, 965, 983, 1000, 1030, 1043, 1064, 1077, 1149, 1165, 1181, 1193, 1251, 1258, 1319, 1375, 1412, 1416, 1438, 1445, 1479, 1490, 1500, 1502, 1513, 1531, 1648, 2580, 2976, 2993, 3002, 3013, 3028, 3048, 3079, 3093, 3111, 3117, 3139, 3215
Zero-point energy: 114.3 kcal/mol
Entropy at 298.15 K (vibrations below 60 cm^-1 counted as 60): 418.5 J/(mol K)
Rotational constants (GHz): 3.833, 0.869, 0.826

21
C6H13BO
C 2.06 -1.02 2.12
C 1.63 -0.91 0.84
C 1.94 -1.99 -0.16
B 0.82 0.35 0.46
C 0.34 0.67 -1.00
C -1.04 1.30 -0.99
O -1.91 0.39 -0.35
C -3.21 0.91 -0.22
H 2.63 -1.88 2.46
H 1.83 -0.25 2.84
H 2.48 -1.59 -1.02
H 1.01 -2.42 -0.56
H 2.53 -2.80 0.27
H 0.60 1.15 1.32
H 0.34 -0.19 -1.66
H 1.05 1.40 -1.42
H -1.41 1.51 -2.00
H -1.03 2.25 -0.43
H -3.64 1.14 -1.19
H -3.82 0.15 0.27
H -3.21 1.82 0.39